# Geometry, computed (isolated molecules, Å, at the energy minimum)

## OCCNNc1cnccn1, C6H10N4O

21
OCCNNc1cnccn1 C6H10N4O
O -0.8209 -3.7712 -0.2354
C 0.3493 -2.9813 -0.1515
C 0.2137 -1.7250 -0.9835
N -0.9631 -0.9722 -0.5327
N -0.6686 -0.2482 0.6412
C -0.2111 1.0515 0.5164
C -0.1503 1.8881 1.6521
N 0.3070 3.1213 1.5832
C 0.7227 3.5429 0.3746
C 0.6580 2.7245 -0.7325
N 0.1841 1.4692 -0.6766
H -1.5551 -3.1500 -0.1975
H 1.1757 -3.5863 -0.5200
H 0.5626 -2.7109 0.8873
H 0.0281 -1.9977 -2.0228
H 1.1232 -1.1209 -0.9343
H -1.2054 -0.2989 -1.2520
H -1.3594 -0.3864 1.3595
H -0.4848 1.5283 2.6181
H 1.1061 4.5503 0.3079
H 0.9881 3.0727 -1.7017

Rotational constants (GHz): 3.526, 0.517, 0.479

## Cc1nc(B(O)O)nc(Cl)c1F, C5H5BClFN2O2

17
Cc1nc(B(O)O)nc(Cl)c1F C5H5BClFN2O2
C 1.7738 0.1706 -1.9504
C 0.8310 0.4303 -0.8216
N 0.1386 -0.5805 -0.2898
C -0.7036 -0.3158 0.7229
B -1.4858 -1.5770 1.2801
O -2.3609 -1.4340 2.2984
O -1.2517 -2.7827 0.7058
N -0.9096 0.8970 1.2549
C -0.2295 1.8990 0.7345
Cl -0.4562 3.4736 1.3774
C 0.6574 1.7092 -0.3137
F 1.3385 2.7266 -0.8344
H 1.4695 0.7260 -2.8367
H 2.7799 0.4985 -1.6928
H 1.7818 -0.8913 -2.1728
H -2.7704 -2.2680 2.5377
H -0.6029 -2.6815 0.0005

Rotational constants (GHz): 1.160, 0.591, 0.392

## CN(C)c1ccnc(C2CC2)c1, C10H14N2

26
CN(C)c1ccnc(C2CC2)c1 C10H14N2
C -1.5165 -1.3976 2.2475
N -0.7837 -1.9794 1.1434
C -1.1672 -3.3102 0.7224
C -0.2101 -1.1384 0.2204
C 0.2901 -1.6108 -1.0049
C 0.8884 -0.7144 -1.8728
N 1.0290 0.5934 -1.6490
C 0.5408 1.0509 -0.4887
C 0.6758 2.5024 -0.2274
C 1.9024 3.2253 -0.7267
C 0.5836 3.4651 -1.3855
C -0.0794 0.2386 0.4546
H -1.8787 -2.1976 2.8864
H -2.3719 -0.7990 1.9154
H -0.8656 -0.7633 2.8465
H -0.2996 -3.8680 0.3752
H -1.9141 -3.2981 -0.0787
H -1.5808 -3.8398 1.5755
H 0.2224 -2.6490 -1.2868
H 1.2788 -1.0759 -2.8165
H 0.2665 2.8359 0.7155
H 2.6145 2.6200 -1.2664
H 2.3110 3.9989 -0.0952
H 0.4338 3.0145 -2.3545
H 0.0830 4.4049 -1.2097
H -0.4525 0.6915 1.3601

Rotational constants (GHz): 2.199, 0.533, 0.447

## COc1csc(N[C@@H]2CCN2)n1, C7H11N3OS

23
COc1csc(N[C@@H]2CCN2)n1 C7H11N3OS
C 0.8500 -4.3450 0.1000
O 0.8034 -2.9934 0.5172
C 0.0027 -2.2068 -0.2226
C -0.7377 -2.5531 -1.3120
S -1.5837 -1.1531 -1.8797
C -0.8490 -0.2324 -0.6050
N -1.1591 1.0952 -0.4256
C -0.3331 1.8432 0.4812
C -0.6903 3.3169 0.6964
C 0.8297 3.5656 0.6731
N 0.9887 2.2664 -0.0226
N -0.0499 -0.8964 0.1767
H 1.5241 -4.8508 0.7820
H 1.2306 -4.4231 -0.9200
H -0.1406 -4.8004 0.1534
H -0.8297 -3.5003 -1.8093
H -1.3620 1.5876 -1.2823
H -0.2773 1.2798 1.4121
H -1.2441 3.5722 1.5937
H -1.1819 3.7367 -0.1792
H 1.1966 4.4230 0.1141
H 1.2500 3.5799 1.6809
H 1.7628 1.6883 0.2775

Rotational constants (GHz): 1.689, 0.436, 0.363